**Bond lengths and angles (computed, isolated molecules, atoms numbered as in the SMILES, hydrogens last)**

**CO[C@H]1C[C@@]2([N+](=O)[O-])CCN[C@]12NC(C)=O**

bond: length (Å)
C1-O2: 1.423
O2-C3: 1.388
C3-C4: 1.563
C4-C5: 1.554
C5-N6: 1.550
N6=O7: 1.217
N6-O8: 1.221
C5-C9: 1.518
C9-C10: 1.576
C10-N11: 1.507
N11-C12: 1.430
C12-N13: 1.480
N13-C14: 1.367
C14-C15: 1.507
C14=O16: 1.220
C12-C3: 1.579
C12-C5: 1.530
C1-H17: 1.086
C1-H18: 1.090
C1-H19: 1.092
C3-H20: 1.086
C4-H21: 1.083
C4-H22: 1.087
C9-H23: 1.086
C9-H24: 1.083
C10-H25: 1.085
C10-H26: 1.090
N11-H27: 1.011
N13-H28: 1.006
C15-H29: 1.085
C15-H30: 1.090
C15-H31: 1.088

angle: value (degrees)
C1-O2-C3: 112.2
O2-C3-C4: 114.5
O2-C3-C12: 117.7
C4-C3-C12: 85.8
C3-C4-C5: 87.7
C4-C5-N6: 106.0
C4-C5-C9: 142.0
C4-C5-C12: 87.8
N6-C5-C9: 106.0
N6-C5-C12: 109.5
C9-C5-C12: 100.2
C5-N6-O7: 117.6
C5-N6-O8: 118.7
O7-N6-O8: 123.7

**CO[C@H]1C[C@H]2[C@@H]([C@H](O)[C@H]1Cl)[C@@H](F)NC[C@H]2C#N**

bond: length (Å)
C1-O2: 1.412
O2-C3: 1.416
C3-C4: 1.525
C4-C5: 1.530
C5-C6: 1.541
C6-C7: 1.529
C7-O8: 1.413
C7-C9: 1.519
C9-Cl10: 1.795
C6-C11: 1.518
C11-F12: 1.417
C11-N13: 1.413
N13-C14: 1.445
C14-C15: 1.530
C15-C16: 1.468
C16#N17: 1.156
C9-C3: 1.518
C15-C5: 1.561
C1-H18: 1.093
C1-H19: 1.093
C1-H20: 1.086
C3-H21: 1.095
C4-H22: 1.089
C4-H23: 1.092
C5-H24: 1.091
C6-H25: 1.094
C7-H26: 1.094
O8-H27: 0.962
C9-H28: 1.086
C11-H29: 1.086
N13-H30: 1.003
C14-H31: 1.097
C14-H32: 1.088
C15-H33: 1.091

angle: value (degrees)
C1-O2-C3: 112.7
O2-C3-C4: 111.3
O2-C3-C9: 108.4
C4-C3-C9: 108.7
C3-C4-C5: 111.4
C4-C5-C6: 113.0
C4-C5-C15: 112.7
C6-C5-C15: 110.4
C5-C6-C7: 111.8
C5-C6-C11: 112.1
C7-C6-C11: 114.5
C6-C7-O8: 107.3
C6-C7-C9: 112.1
O8-C7-C9: 112.3

**CO[C@H]1C[C@H]2[C@H](CO)CCC[C@]23[C@@H]1CCC[C@@H]3C(C)(C)C**

bond: length (Å)
C1-O2: 1.409
O2-C3: 1.411
C3-C4: 1.540
C4-C5: 1.524
C5-C6: 1.519
C6-C7: 1.526
C7-O8: 1.422
C6-C9: 1.542
C9-C10: 1.540
C10-C11: 1.560
C11-C12: 1.550
C12-C13: 1.546
C13-C14: 1.511
C14-C15: 1.532
C15-C16: 1.542
C16-C17: 1.568
C17-C18: 1.570
C18-C19: 1.539
C18-C20: 1.533
C18-C21: 1.526
C13-C3: 1.519
C12-C5: 1.572
C17-C12: 1.574
C1-H22: 1.093
C1-H23: 1.095
C1-H24: 1.086
C3-H25: 1.100
C4-H26: 1.090
C4-H27: 1.093
C5-H28: 1.097
C6-H29: 1.089
C7-H30: 1.090
C7-H31: 1.095
O8-H32: 0.958
C9-H33: 1.095
C9-H34: 1.090
C10-H35: 1.091
C10-H36: 1.091
C11-H37: 1.092
C11-H38: 1.086
C13-H39: 1.092
C14-H40: 1.091
C14-H41: 1.092
C15-H42: 1.091
C15-H43: 1.092
C16-H44: 1.089
C16-H45: 1.089
C17-H46: 1.094
C19-H47: 1.092
C19-H48: 1.091
C19-H49: 1.088
C20-H50: 1.092
C20-H51: 1.089
C20-H52: 1.089
C21-H53: 1.092
C21-H54: 1.090
C21-H55: 1.087

angle: value (degrees)
C1-O2-C3: 112.6
O2-C3-C4: 115.6
O2-C3-C13: 108.4
C4-C3-C13: 101.4
C3-C4-C5: 98.9
C4-C5-C6: 124.3
C4-C5-C12: 107.4
C6-C5-C12: 117.8
C5-C6-C7: 111.6
C5-C6-C9: 106.5
C7-C6-C9: 112.5
C6-C7-O8: 114.5
C6-C9-C10: 114.2
C9-C10-C11: 116.1

**CO[C@H]1C[C@H]2[C@H](CO)CCC[C@@]23[C@H](C(C)(C)C)CCC[C@H]13**

bond: length (Å)
C1-O2: 1.409
O2-C3: 1.412
C3-C4: 1.537
C4-C5: 1.522
C5-C6: 1.514
C6-C7: 1.519
C7-O8: 1.425
C6-C9: 1.537
C9-C10: 1.537
C10-C11: 1.542
C11-C12: 1.541
C12-C13: 1.589
C13-C14: 1.571
C14-C15: 1.530
C14-C16: 1.542
C14-C17: 1.534
C13-C18: 1.585
C18-C19: 1.538
C19-C20: 1.543
C20-C21: 1.507
C21-C3: 1.519
C12-C5: 1.566
C21-C12: 1.568
C1-H22: 1.093
C1-H23: 1.087
C1-H24: 1.095
C3-H25: 1.099
C4-H26: 1.093
C4-H27: 1.088
C5-H28: 1.099
C6-H29: 1.087
C7-H30: 1.095
C7-H31: 1.094
O8-H32: 0.958
C9-H33: 1.094
C9-H34: 1.092
C10-H35: 1.092
C10-H36: 1.085
C11-H37: 1.094
C11-H38: 1.089
C13-H39: 1.097
C15-H40: 1.091
C15-H41: 1.084
C15-H42: 1.092
C16-H43: 1.087
C16-H44: 1.092
C16-H45: 1.091
C17-H46: 1.086
C17-H47: 1.092
C17-H48: 1.089
C18-H49: 1.091
C18-H50: 1.085
C19-H51: 1.089
C19-H52: 1.091
C20-H53: 1.090
C20-H54: 1.092
C21-H55: 1.093

angle: value (degrees)
C1-O2-C3: 112.4
O2-C3-C4: 116.1
O2-C3-C21: 108.1
C4-C3-C21: 100.7
C3-C4-C5: 97.7
C4-C5-C6: 123.9
C4-C5-C12: 107.6
C6-C5-C12: 117.8
C5-C6-C7: 112.5
C5-C6-C9: 105.0
C7-C6-C9: 110.7
C6-C7-O8: 109.4
C6-C9-C10: 115.0
C9-C10-C11: 117.3

**CO[C@H]1C[C@@H]2[C@H](CO)CCC[C@]23[C@H]1CCC[C@H]3C(C)(C)C**

bond: length (Å)
C1-O2: 1.409
O2-C3: 1.421
C3-C4: 1.522
C4-C5: 1.545
C5-C6: 1.536
C6-C7: 1.521
C7-O8: 1.421
C6-C9: 1.526
C9-C10: 1.542
C10-C11: 1.532
C11-C12: 1.536
C12-C13: 1.560
C13-C14: 1.523
C14-C15: 1.519
C15-C16: 1.519
C16-C17: 1.539
C17-C18: 1.574
C18-C19: 1.531
C18-C20: 1.536
C18-C21: 1.536
C13-C3: 1.523
C12-C5: 1.574
C17-C12: 1.568
C1-H22: 1.093
C1-H23: 1.087
C1-H24: 1.095
C3-H25: 1.098
C4-H26: 1.092
C4-H27: 1.089
C5-H28: 1.084
C6-H29: 1.096
C7-H30: 1.090
C7-H31: 1.095
O8-H32: 0.959
C9-H33: 1.092
C9-H34: 1.092
C10-H35: 1.090
C10-H36: 1.091
C11-H37: 1.090
C11-H38: 1.092
C13-H39: 1.095
C14-H40: 1.093
C14-H41: 1.095
C15-H42: 1.089
C15-H43: 1.092
C16-H44: 1.090
C16-H45: 1.094
C17-H46: 1.094
C19-H47: 1.090
C19-H48: 1.092
C19-H49: 1.088
C20-H50: 1.089
C20-H51: 1.092
C20-H52: 1.091
C21-H53: 1.088
C21-H54: 1.092
C21-H55: 1.088

angle: value (degrees)
C1-O2-C3: 112.4
O2-C3-C4: 112.6
O2-C3-C13: 111.2
C4-C3-C13: 102.1
C3-C4-C5: 106.0
C4-C5-C6: 111.9
C4-C5-C12: 107.4
C6-C5-C12: 112.8
C5-C6-C7: 112.5
C5-C6-C9: 111.1
C7-C6-C9: 110.9
C6-C7-O8: 113.2
C6-C9-C10: 111.7
C9-C10-C11: 112.7